## Reaction thermochemistry (calculated, gas phase, 298.15 K, ±0.04 eV)

| reaction | type | heat of reaction (eV) |
| --- | --- | --- |
| COC(=O)CC(=O)c1cc(C(C)(C)C)ccc1[N+](=O)[O-] + water, O = COC(=O)CC(=O)c1cccc(C(C)(C)C)c1 + nitric acid, O[N+](=O)[O-] | reverse of the nitration of the aromatic ring with nitric acid | 1.104 |
| COC(=O)CC(O)(OC)c1cccc(C(C)(C)C)c1 = COC(=O)CC(=O)c1cccc(C(C)(C)C)c1 + methanol, CO | reverse of the addition of methanol to the carbonyl group | 0.388 |
| CP(C)N=CC=CC1(Cl)CC1 + hydrogen chloride, Cl = CP(C)N=CC=CC1CC1 + chlorine, ClCl | reverse of the chlorination of a saturated carbon | 1.165 |
| C=NP(C)C + CC=CC1CC1 = CP(C)N=CC=CC1CC1 + methane, C | reverse of the exchange of groups with methane | -0.620 |